Distorted molecules, calculated positions (Å) and forces (eV/Å, ±0.009). Atoms in the order of the SMILES, hydrogens last

COC(CC(=O)O)(OC)P(C)C

Energy above the relaxed shape: 1.780 eV

C1: at (0.196, 0.592, -2.517); force (2.107, -0.436, 0.870)
O2: at (0.691, 0.346, -1.102); force (2.275, 0.613, -5.531)
C3: at (-0.256, 0.160, -0.227); force (0.614, -5.910, 1.765)
C4: at (-1.242, -1.042, -0.626); force (1.098, 1.086, 2.666)
C5: at (-2.184, -1.531, 0.450); force (0.473, 8.316, -0.924)
O6: at (-2.445, -2.598, 0.699); force (-1.212, -7.005, 1.437)
O7: at (-2.882, -0.499, 1.079); force (0.744, 1.287, -0.397)
O8: at (-1.018, 1.167, -0.090); force (-4.159, 6.765, 1.601)
C9: at (-0.414, 2.401, 0.487); force (-1.482, 0.089, -1.050)
P10: at (0.611, -0.300, 1.343); force (0.292, -1.816, 1.572)
C11: at (1.150, -2.061, 0.902); force (1.882, 1.356, 0.900)
C12: at (2.232, 0.513, 1.246); force (-0.665, -0.241, -0.944)
H13: at (-0.155, -0.328, -2.973); force (0.113, -0.176, 0.159)
H14: at (-0.591, 1.307, -2.526); force (-0.479, 0.680, 0.146)
H15: at (1.097, 0.959, -3.066); force (-0.868, -0.268, 0.547)
H16: at (-0.707, -1.883, -0.911); force (1.025, -1.273, -1.072)
H17: at (-1.833, -0.605, -1.349); force (-1.325, 0.525, -1.932)
H18: at (-2.519, 0.425, 0.853); force (-0.410, -2.260, 0.148)
H19: at (0.433, 2.644, -0.156); force (0.177, 0.040, 0.531)
H20: at (-0.212, 2.267, 1.550); force (0.334, -0.201, -0.236)
H21: at (-1.172, 3.236, 0.402); force (0.675, -1.231, -0.098)
H22: at (1.725, -2.134, -0.034); force (-0.631, 0.042, 0.044)
H23: at (1.860, -2.421, 1.686); force (-0.548, 0.482, -0.337)
H24: at (0.306, -2.677, 0.987); force (-1.076, -1.018, -0.356)
H25: at (2.611, 0.351, 0.257); force (0.408, 0.216, -0.563)
H26: at (2.902, 0.073, 1.931); force (0.622, -0.612, 0.972)
H27: at (2.149, 1.548, 1.469); force (0.017, 0.950, 0.084)

Bond to hydrogen, length, relaxed length, force on H away from its neighbour:
C1–H13 1.085 1.091 0.046
C1–H14 1.063 1.090 0.811
C1–H15 1.117 1.086 -1.057
C4–H16 1.037 1.084 1.856
C4–H17 1.031 1.092 2.337
O7–H18 1.018 0.972 -2.230
C9–H19 1.091 1.089 -0.167
C9–H20 1.090 1.091 -0.144
C9–H21 1.131 1.086 -1.354
C11–H22 1.101 1.091 -0.370
C11–H23 1.117 1.089 -0.740
C11–H24 1.048 1.089 1.436
C12–H25 1.071 1.088 0.631
C12–H26 1.054 1.091 1.282
C12–H27 1.062 1.087 0.942

C=C[C@@H](C=O)OC/C=C\S(C)(=O)=O

Energy above the relaxed shape: 1.386 eV

C1: at (-3.526, -1.150, 2.448); force (-2.065, -0.933, 0.798)
C2: at (-2.485, -1.429, 1.706); force (2.377, 1.899, -1.056)
C3: at (-1.519, -0.318, 1.173); force (-2.598, 0.820, 2.062)
C4: at (-0.322, -0.313, 2.096); force (-3.868, 2.162, 3.128)
O5: at (0.800, -0.410, 1.819); force (3.765, -0.840, -1.463)
O6: at (-1.196, -0.608, -0.098); force (0.824, 1.173, -2.657)
C7: at (-0.570, 0.573, -0.772); force (-0.385, -2.861, -0.696)
C8: at (-0.017, 0.017, -2.082); force (-3.686, -0.513, 2.207)
C9: at (1.156, 0.266, -2.550); force (1.161, -0.045, -2.530)
S10: at (2.325, 1.319, -1.930); force (0.595, -1.288, 6.397)
C11: at (3.190, 0.255, -0.712); force (0.529, 0.638, 0.289)
O12: at (1.713, 2.291, -1.056); force (-0.193, 0.522, -1.184)
O13: at (3.306, 1.589, -2.870); force (1.553, 1.363, -3.117)
H14: at (-3.892, -0.122, 2.665); force (0.388, -1.037, -0.152)
H15: at (-4.110, -2.058, 2.766); force (0.320, 1.402, 0.050)
H16: at (-2.102, -2.407, 1.486); force (-0.301, -0.450, -0.003)
H17: at (-2.109, 0.754, 1.311); force (1.481, -2.266, -0.233)
H18: at (-0.615, -0.020, 3.187); force (0.114, -0.638, -1.154)
H19: at (-1.332, 1.284, -0.984); force (-0.704, 0.683, -0.005)
H20: at (0.183, 0.957, -0.153); force (0.823, 0.634, 0.762)
H21: at (-0.774, -0.655, -2.552); force (1.064, 0.477, 0.064)
H22: at (1.483, -0.110, -3.495); force (0.078, -0.468, -0.464)
H23: at (4.002, 0.912, -0.233); force (-1.221, -0.772, -0.879)
H24: at (2.468, -0.018, 0.086); force (0.511, -0.156, -0.625)
H25: at (3.689, -0.597, -1.226); force (-0.561, 0.493, 0.462)

Bond to hydrogen, length, relaxed length, force on H away from its neighbour:
C1–H14 1.113 1.082 -1.115
C1–H15 1.125 1.080 -1.283
C2–H16 1.073 1.083 0.303
C3–H17 1.231 1.100 -2.708
C4–H18 1.167 1.105 -1.268
C7–H19 1.064 1.098 0.962
C7–H20 1.048 1.085 1.274
C8–H21 1.116 1.085 -1.036
C9–H22 1.068 1.081 0.599
C11–H23 1.149 1.088 -1.671
C11–H24 1.110 1.088 -0.743
C11–H25 1.113 1.085 -0.842

Nc1c[nH]c2ccccc12

Energy above the relaxed shape: 0.760 eV

N1: at (-2.513, -1.101, 0.692); force (0.049, 0.186, 0.016)
C2: at (-1.140, -1.099, 0.388); force (0.622, -2.776, 0.066)
C3: at (-0.318, -2.292, 0.277); force (1.601, 12.115, -1.618)
N4: at (0.954, -1.714, -0.145); force (-0.889, -1.695, 0.421)
C5: at (0.923, -0.352, -0.257); force (-0.438, -0.716, 0.206)
C6: at (1.926, 0.552, -0.612); force (0.081, 0.050, -0.033)
C7: at (1.592, 1.895, -0.648); force (0.032, -0.102, 0.002)
C8: at (0.292, 2.336, -0.342); force (-0.088, -0.024, 0.019)
C9: at (-0.699, 1.438, 0.008); force (-0.068, 0.084, 0.014)
C10: at (-0.385, 0.075, 0.060); force (-0.008, -0.661, 0.076)
H11: at (-2.822, -1.988, 1.056); force (0.005, 0.012, -0.011)
H12: at (-2.748, -0.379, 1.356); force (-0.064, 0.043, 0.006)
H13: at (-0.479, -3.215, 0.410); force (-1.036, -6.693, 0.913)
H14: at (1.758, -2.294, -0.288); force (0.183, 0.159, -0.075)
H15: at (2.925, 0.218, -0.855); force (0.001, 0.001, 0.004)
H16: at (2.346, 2.620, -0.920); force (0.011, 0.002, -0.001)
H17: at (0.068, 3.392, -0.389); force (-0.009, 0.009, -0.002)
H18: at (-1.701, 1.782, 0.227); force (0.013, 0.004, -0.004)

Bond to hydrogen, length, relaxed length, force on H away from its neighbour:
N1–H11 1.007 1.007 -0.016
N1–H12 1.009 1.009 0.050
C3–H13 0.946 1.076 6.833
N4–H14 1.002 1.002 0.066
C6–H15 1.081 1.081 0.000
C7–H16 1.081 1.081 0.009
C8–H17 1.081 1.081 0.011
C9–H18 1.082 1.082 -0.012

O=C(O)[C@@H](Cc1ccncc1)c1ccc(Cl)cc1

Energy above the relaxed shape: 3.930 eV

O1: at (-2.045, 2.465, 1.693); force (5.926, 0.024, -3.539)
C2: at (-0.710, 2.562, 0.883); force (-15.013, -1.193, 9.172)
O3: at (-0.536, 3.703, 0.591); force (4.483, 6.373, -3.745)
C4: at (-0.135, 1.373, 0.699); force (4.274, -3.619, -1.835)
C5: at (-0.197, 0.294, 1.794); force (-0.361, 0.313, 0.366)
C6: at (0.740, -0.836, 1.486); force (0.075, 0.048, -0.167)
C7: at (0.305, -1.999, 0.857); force (-0.054, 0.029, 0.018)
C8: at (1.229, -2.989, 0.546); force (0.009, -0.032, 0.001)
N9: at (2.534, -2.900, 0.813); force (-0.018, -0.010, -0.021)
C10: at (2.945, -1.783, 1.418); force (0.044, 0.003, 0.027)
C11: at (2.100, -0.739, 1.769); force (-0.002, 0.005, 0.003)
C12: at (-0.559, 0.827, -0.648); force (0.027, -0.271, -0.524)
C13: at (0.386, 0.605, -1.644); force (0.077, 0.012, -0.032)
C14: at (0.023, 0.047, -2.864); force (-0.012, 0.006, -0.023)
C15: at (-1.306, -0.286, -3.083); force (0.019, -0.004, -0.014)
Cl16: at (-1.771, -0.983, -4.597); force (0.007, 0.011, 0.014)
C17: at (-2.270, -0.070, -2.106); force (0.063, -0.018, -0.008)
C18: at (-1.890, 0.485, -0.891); force (-0.094, 0.051, 0.159)
H19: at (-1.177, 4.385, 0.829); force (-0.595, -0.975, 0.529)
H20: at (0.887, 1.742, 0.610); force (1.082, -0.988, -0.381)
H21: at (-1.223, -0.064, 1.875); force (0.038, 0.129, -0.022)
H22: at (0.065, 0.748, 2.751); force (-0.062, 0.007, -0.066)
H23: at (-0.739, -2.133, 0.606); force (0.021, 0.008, 0.001)
H24: at (0.905, -3.899, 0.057); force (0.005, 0.005, 0.003)
H25: at (4.004, -1.723, 1.634); force (-0.009, 0.000, 0.000)
H26: at (2.500, 0.137, 2.262); force (0.005, 0.005, 0.004)
H27: at (1.423, 0.859, -1.464); force (0.001, -0.022, -0.006)
H28: at (0.758, -0.130, -3.635); force (-0.003, -0.001, 0.012)
H29: at (-3.299, -0.333, -2.299); force (0.013, 0.006, 0.024)
H30: at (-2.638, 0.657, -0.127); force (0.057, 0.095, 0.049)

Bond to hydrogen, length, relaxed length, force on H away from its neighbour:
O3–H19 0.966 0.966 -0.163
C4–H20 1.090 1.090 0.711
C5–H21 1.090 1.090 -0.080
C5–H22 1.091 1.091 -0.070
C7–H23 1.082 1.082 -0.021
C8–H24 1.083 1.083 -0.007
C10–H25 1.082 1.082 -0.009
C11–H26 1.082 1.082 0.008
C13–H27 1.083 1.083 -0.005
C14–H28 1.080 1.080 -0.010
C17–H29 1.079 1.079 -0.018
C18–H30 1.083 1.083 0.010